Calculated positions (Å) and forces (eV/Å, ±0.009), a distorted molecule. Atoms in the order of the SMILES, hydrogens last

**CC[C@@H](Br)Cc1ccc(Cl)cc1**

Energy above the relaxed shape: 0.255 eV

24
positions, forces
C 2.762 0.465 -1.722 0.507 -0.523 -0.925
C 1.946 0.378 -0.487 0.743 -1.077 1.915
C 1.441 -1.040 -0.157 0.714 0.729 0.232
Br 2.947 -2.250 0.182 0.062 0.047 -0.018
C 0.531 -1.082 1.047 0.206 -1.559 1.277
C -0.751 -0.397 0.802 -1.343 0.957 -0.641
C -1.713 -0.956 -0.065 -0.177 1.047 0.694
C -2.916 -0.301 -0.342 0.995 0.452 0.427
C -3.151 0.963 0.203 0.992 -0.079 0.906
Cl -4.608 1.774 -0.090 -0.966 0.371 -0.374
C -2.242 1.576 1.080 0.972 -1.857 -0.660
C -1.027 0.864 1.339 -1.355 0.698 0.033
H 3.666 -0.165 -1.685 -0.363 0.336 0.119
H 3.047 1.482 -1.938 0.168 0.303 -0.019
H 2.170 0.112 -2.563 -0.020 -0.031 -0.246
H 2.544 0.708 0.397 -0.460 -0.083 -0.533
H 1.074 0.988 -0.536 -0.669 0.633 -0.136
H 0.960 -1.474 -1.006 -0.351 -0.273 -0.570
H 1.023 -0.659 1.943 -0.022 -0.076 -0.495
H 0.324 -2.162 1.314 0.248 1.051 -0.350
H -1.518 -1.908 -0.486 0.047 -0.798 -0.397
H -3.640 -0.729 -0.988 -0.480 -0.340 -0.411
H -2.478 2.527 1.528 0.136 0.032 0.029
H -0.350 1.323 2.033 0.416 0.040 0.142